Distorted molecules, calculated positions (Å), relaxed positions (Å), forces (eV/Å, ±0.009) and work on the way back, half of force times distance (eV). Atoms in the order of the SMILES, hydrogens last

OB(O)[C@@H]1C=C1F:

atom x y z x0 y0 z0 Fx Fy Fz work
O1 1.771 0.983 -1.128 1.732 1.029 -1.167 -2.082 -0.248 0.063 0.034
B2 0.982 0.335 -0.214 0.977 0.346 -0.267 -0.140 -0.255 -0.015 -0.001
O3 1.556 -0.261 0.912 1.588 -0.217 0.816 3.126 3.251 -4.445 0.335
C4 -0.603 0.251 -0.527 -0.566 0.240 -0.497 2.750 -2.343 3.686 0.119
C5 -1.551 0.006 0.739 -1.502 0.021 0.773 0.325 0.300 0.078 0.012
C6 -1.319 -0.963 -0.046 -1.323 -0.947 -0.044 -0.530 -0.575 -0.488 -0.004
F7 -1.629 -2.215 -0.340 -1.596 -2.183 -0.386 0.304 0.293 -0.108 0.012
H8 2.682 1.029 -0.951 2.660 1.036 -0.924 1.610 -0.065 0.539 -0.011
H9 0.988 -0.675 1.439 0.963 -0.661 1.394 -3.666 -2.564 3.275 -0.046
H10 -1.017 0.821 -1.233 -0.997 0.816 -1.314 -1.467 1.990 -2.988 0.101
H11 -1.974 0.502 1.571 -1.937 0.519 1.615 -0.228 0.219 0.401 0.006

Sum of the work: 0.558 eV. Energy above the relaxed shape: 0.525 eV

O=C(O)COC(=S)CF:

atom x y z x0 y0 z0 Fx Fy Fz work
O1 0.494 1.596 -1.338 0.479 1.591 -1.318 -1.773 0.416 1.320 0.025
C2 -0.577 1.623 -0.731 -0.591 1.574 -0.782 2.068 -1.768 -1.989 0.080
O3 -1.361 2.674 -0.633 -1.388 2.646 -0.639 -1.150 -0.732 1.122 0.022
C4 -1.245 0.359 -0.209 -1.272 0.352 -0.207 -1.565 0.349 0.194 0.020
O5 -0.399 -0.755 -0.232 -0.398 -0.760 -0.217 0.868 0.152 0.769 0.006
C6 0.573 -0.772 0.714 0.557 -0.795 0.706 -0.654 -1.047 -1.514 0.023
S7 0.815 0.285 1.872 0.812 0.285 1.892 0.178 0.945 0.954 0.009
C8 1.476 -1.947 0.492 1.473 -1.971 0.487 0.067 -1.242 -0.019 0.015
F9 0.822 -3.021 -0.130 0.831 -3.012 -0.141 0.205 0.667 0.331 0.002
H10 -0.929 3.371 -1.077 -0.925 3.394 -1.037 0.832 1.513 -0.852 0.002
H11 -1.647 0.582 0.803 -1.622 0.571 0.799 0.284 -0.333 -0.536 0.006
H12 -2.103 0.058 -0.868 -2.110 0.079 -0.843 0.822 0.603 0.504 0.010
H13 2.305 -1.672 -0.156 2.299 -1.642 -0.145 0.011 0.232 -0.066 0.003
H14 1.877 -2.316 1.442 1.856 -2.311 1.445 -0.192 0.246 -0.220 0.002

Sum of the work: 0.227 eV. Energy above the relaxed shape: 0.229 eV